Calculated tautomeric equilibria (gas phase, 298.15 K, from a machine-learned potential, ±0.016 eV)

tautomer A: tautomer B, ΔH (A to B) (eV), ΔG (A to B) (eV)
O=CC(O)Cl: O=C(Cl)CO, -0.334, -0.362
O=CC(O)Cl: OC=C(O)Cl, 0.422, 0.411
C=CCCC(=O)Br: C=CCC=C(O)Br, 0.852, 0.832
Oc1ccc(O)nn1: O=c1ccc(O)n[nH]1, -0.170, -0.196
Oc1ccc(O)nn1: O=c1ccc(=O)[nH][nH]1, 0.141, 0.116
N#CC=CCC(=O)O: N#CC=CC=C(O)O, 0.728, 0.734
C=CC=C(O)CSC: C=CCC(=O)CSC, -0.152, -0.182
C=CC=C(O)CSC: CC=CC(=O)CSC, -0.338, -0.370
C=CC=C(O)CSC: CC=CC(O)=CSC, -0.123, -0.139
C=CC=C(O)CSC: C=CCC(O)=CSC, 0.116, 0.095
O=CC1CCC(O)C1: OC=C1CCC(O)C1, 0.345, 0.310
CC(=O)CC(Cl)CO: CC(O)=CC(Cl)CO, 0.438, 0.432
CC(=O)CC(Cl)CO: C=C(O)CC(Cl)CO, 0.472, 0.500
CC(=O)C(O)C(F)F: CC(O)=C(O)C(F)F, 0.404, 0.395
CC(=O)C(O)C(F)F: CC(O)C(O)=C(F)F, 0.982, 0.980
CC(=O)C(O)C(F)F: C=C(O)C(O)C(F)F, 0.615, 0.618
CC(=O)C(O)C(F)F: CC(O)C(=O)C(F)F, 0.318, 0.307